## Isomers, computed (gas phase, 298.15 K)

### C7H12N2O (±0.009 eV)

isomer: relative enthalpy (eV)
C=CCN/C=C/NC(C)=O: 0.129
C=CCN/C=C\NC(C)=O: 0.000

### C7H14N4 (±0.02 eV)

Cc1n[nH]cc1[C@H](C)CNN: 0.691
CC(C)(CNN)c1ccn[nH]1: 0.616
Cn1ncc(C(C)(C)CN)n1: 0.000

### C9H6O3S (±0.02 eV)

O=C(O)c1cc2ccc(S)cc2o1: 0.117
O=C(O)c1ccc2cc(S)oc2c1: 0.000

### C12H15BrF2N4O (±0.013 eV)

O/N=C/c1[nH]cnc1/C=N\[C@H]1CCC[C@H](C(F)F)[C@@H]1Br: 0.345
O/N=C/c1[nH]cnc1/C=N\[C@H]1CCC[C@@H](C(F)F)[C@H]1Br: 0.252
O/N=C/c1[nH]cnc1/C=N\[C@H]1CCC[C@@H](C(F)F)[C@@H]1Br: 0.208
O/N=C/c1[nH]cnc1/C=N/[C@H]1CCC[C@@H](C(F)F)[C@@H]1Br: 0.000

### C5H5NO6 (±0.02 eV)

O=C(O)[C@H](O)/C=C/C(=O)[N+](=O)[O-]: 1.163
O=CCC(=O)OC(=O)C[N+](=O)[O-]: 1.003
O=C(O)[C@H]1C[C@H]([N+](=O)[O-])C(=O)O1: 0.248
O=C(O)[C@H]1C[C@H]([N+](=O)[O-])OC1=O: 0.000

### C7H13BO3 (±0.02 eV)

C=C[C@H](O/C=C/CC)B(O)O: 0.908
OB(O)[C@H]1CC[C@@H]([C@@H]2CO2)C1: 0.604
O=C[C@H](CC1CCC1)B(O)O: 0.253
C=C(C)C[C@H](CC=O)B(O)O: 0.000